Calculated torsional energies (gas phase, the rest relaxed at each angle, atoms numbered as in the SMILES, hydrogens last, from a machine-learned potential, ±0.4 kJ/mol)

O=C1C=CC=C[C@@H]1CCl:

C6-C7-C8-Cl9 angle (degrees),relative energy (kJ/mol)
-150,25
-120,32
-90,12
-60,0
-30,11
0,20
30,10
60,0
90,7
120,15
150,14
180,12

CSc1ccc[nH]1:

C1-S2-C3-C4 angle (degrees),relative energy (kJ/mol)
-150,12
-120,4
-90,0
-60,4
-30,8
0,9
30,8
60,4
90,0
120,4
150,12
180,17

C=CCC1CCC1:

C1-C2-C3-C4 angle (degrees),relative energy (kJ/mol)
-150,4
-120,0
-90,4
-60,10
-30,6
0,2
30,6
60,10
90,4
120,0
150,4
180,9

C=COC:

C1-C2-O3-C4 angle (degrees),relative energy (kJ/mol)
-150,11
-120,17
-90,25
-60,24
-30,9
0,0
30,9
60,24
90,25
120,17
150,11
180,10